Isomers (computed, gas phase, 298.15 K):

C6H10O2S2 (±1.9 kJ/mol):

isomer                                  relative enthalpy (kJ/mol)
COC(=O)S[C@@H]1CCCS1                    0
CC(=O)CCC(=O)SCS                        8
C=C(C)CSSCC(=O)O                        9
O=C(O)CSSCC1CC1                         52
CSCC(=S)OCC(C)=O                        83
C[S@@](=O)[C@H]1CC[C@@H](S)C1=O         93
CC(=O)CSSC[C@@H]1CO1                    140
C=C(/C=C/SC)S(C)(=O)=O                  165
CS(=O)(=O)/C(=C/S)C1CC1                 186
C#CCCSCS(C)(=O)=O                       229
C=C(CO/C=C\S)[S@@](C)=O                 258
CS[C@@H]1[C@@H]2[C@H]1[C@H]2S(C)(=O)=O  284

C6H11F2N3O2 (±2 kJ/mol):

isomer                        relative enthalpy (kJ/mol)
CC(=O)N[C@@H](N)C(=O)NCC(F)F  0
CC(=O)NCNC(=O)[C@@H](N)C(F)F  7

C12H10FNO3S (±1.2 kJ/mol):

isomer                                    relative enthalpy (kJ/mol)
O=C(O)C(=O)[C@@H]1CCC[C@]1(F)C#Cc1ccns1   0
O=C(O)C(=O)[C@@H]1CCC[C@@]1(F)C#Cc1ccns1  1

C10H21NO2 (±1 kJ/mol):

isomer                                relative enthalpy (kJ/mol)
CO[C@@H]1CC[C@H](NO)[C@H]1C(C)(C)C    0
CO[C@@H]1CC[C@@H](NO)[C@@H]1C(C)(C)C  7
CO[C@@H]1CC[C@@H](NO)[C@H]1C(C)(C)C   13
CO[C@@H]1CC[C@H](NO)[C@@H]1C(C)(C)C   15

C16H21N5O2S (±4 kJ/mol):

isomer                                              relative enthalpy (kJ/mol)
NS(=O)(=O)c1ccnc(NCc2ccnc3c2CCCCCC3)n1              0
Cc1ncc(CC[C@@H](C(=O)O)[C@@H]2CSCCc3c[nH]nc3C2)nn1  51
CC(C)/C(=N\c1ccn[nH]1)N1CCc2cc(S(N)(=O)=O)ccc2C1    85
CSCN(C)c1cc(CO)c(CCOCc2cc[nH]n2)c(C#N)n1            155

C8H13F2NO2S2 (±1 kJ/mol):

isomer                                           relative enthalpy (kJ/mol)
CS(=O)(=O)[C@@H]1[C@@H]2CSN[C@@H]2C[C@H]1C(F)F   0
CS(=O)(=O)[C@@H]1[C@@H]2CSN[C@@H]2C[C@@H]1C(F)F  7
CS(=O)(=O)[C@@H]1[C@H]2CSN[C@@H]2C[C@@H]1C(F)F   25
CS(=O)(=O)[C@@H]1[C@@H]2CSN[C@H]2C[C@@H]1C(F)F   37